Enthalpies of isomers, calculated (isolated molecules, 298.15 K)

C16H27NOS (±0.3 kcal/mol):

| isomer | ΔH relative to the lowest isomer listed (kcal/mol) |
| --- | --- |
| O=C(C[C@H]1CCCNCC1)[C@H]1CCC[C@H]2SCC[C@@H]21 | 0.0 |
| O=C(C[C@H]1CCCNCC1)[C@H]1CCC[C@H]2SCC[C@H]21 | 1.7 |
| O=C(C[C@H]1CCCNCC1)[C@H]1CCC[C@@H]2SCC[C@@H]21 | 2.8 |
| O=C(C[C@H]1CCCNCC1)[C@H]1CCC[C@@H]2SCC[C@H]21 | 3.7 |

C7H12O3S (±0.2 kcal/mol):

| isomer | ΔH relative to the lowest isomer listed (kcal/mol) |
| --- | --- |
| CCCC(=O)/C=C(\O)[S@](C)=O | 0.0 |
| CCCC(=O)/C=C(/O)[S@](C)=O | 0.4 |

C5H8F3NO (±0.5 kcal/mol):

| isomer | ΔH relative to the lowest isomer listed (kcal/mol) |
| --- | --- |
| CC(=O)N(C)CC(F)(F)F | 0.0 |
| FC(F)(F)[C@H]1CNCOC1 | 14.5 |
| COC/N=C/CC(F)(F)F | 28.9 |
| OCC[C@H]1C[N@]1C(F)(F)F | 32.1 |
| COC/C=N/CC(F)(F)F | 33.9 |
| ON[C@H](C1CC1)C(F)(F)F | 61.1 |

C15H26N4OS (±0.3 kcal/mol):

| isomer | ΔH relative to the lowest isomer listed (kcal/mol) |
| --- | --- |
| Cc1cccc(NC[C@H]2CNCS[C@](C)([C@H](N)NO)C2)c1 | 0.0 |
| Cc1cccc(NC[C@H]2CNCS[C@](C)([C@@H](N)NO)C2)c1 | 2.6 |
| Cc1cccc(NC[C@H]2CNCS[C@@](C)([C@@H](N)NO)C2)c1 | 3.6 |
| Cc1cccc(NC[C@H]2CNCS[C@@](C)([C@H](N)NO)C2)c1 | 5.5 |